## Torsional energies (computed, isolated molecules, the rest relaxed at each angle, atoms numbered as in the SMILES, hydrogens last, machine-learned potential, ±0.4 kJ/mol)

### O=[N+]([O-])[C@H]1CC[C@@H](C(F)(F)F)CC1

O1-N2-C4-C5 angle (degrees)  torsional energy (kJ/mol)
0                            2
30                           3
60                           1
90                           0
120                          0
150                          0
180                          2
210                          3
240                          1
270                          0
300                          0
330                          0

### FCc1cc[nH]n1

F1-C2-C3-C4 angle (degrees)  torsional energy (kJ/mol)
0                            3
30                           2
60                           0
90                           1
120                          6
150                          11
180                          13
210                          11
240                          6
270                          1
300                          0
330                          2

### c1ccc(-c2ccon2)cc1

C3-C4-C5-C6 angle (degrees)  torsional energy (kJ/mol)
0                            0
30                           1
60                           8
90                           13
120                          7
150                          1
180                          0
210                          1
240                          7
270                          13
300                          8
330                          1

### c1ccc([C@@H]2N[C@@H]2[C@@H]2CO2)cc1

C3-C4-C5-N6 angle (degrees)  torsional energy (kJ/mol)
0                            0
30                           1
60                           6
90                           7
120                          3
150                          0
180                          0
210                          1
240                          6
270                          7
300                          3
330                          0

### C=C(C)c1ccco1

C1-C2-C4-C5 angle (degrees)  torsional energy (kJ/mol)
0                            7
30                           7
60                           14
90                           23
120                          19
150                          5
180                          0
210                          5
240                          19
270                          23
300                          14
330                          7